**Enthalpies of isomers, computed (gas phase, 298.15 K, from a machine-learned potential, ±1.4 kJ/mol)**

C4H9BO2

isomer                relative enthalpy (kJ/mol)
CC(C)=CB(O)O          0.0
CC/C=C/B(O)O          11.9
C[C@@H]1C[C@H]1B(O)O  35.2
CB(C)CC(=O)O          187.7
C=CCCB(O)O            22.4

C7H12O5S

isomer                              relative enthalpy (kJ/mol)
CS(=O)(=O)[C@@H]1COC(=O)[C@H]1CCO   0.0
CS(=O)(=O)[C@@H]1COC(=O)[C@@H]1CCO  13.3

C3H7BN2O2S

isomer                relative enthalpy (kJ/mol)
C=CNC(=S)NB(O)O       0.0
N#C[C@@](N)(S)CB(O)O  104.6